# Reaction energies, calculated (gas phase, 298.15 K, machine-learned potential, ±0.6 kcal/mol)

reaction	ΔH (kcal/mol)	ΔG (kcal/mol)
CC(C)NC(N)=O + chlorine (ClCl) = CC(C)(Cl)NC(N)=O + hydrogen chloride (Cl)	-31.7	-30.3
CC(C)NC(N)=O + methane (C) = ethane (CC) + CCNC(N)=O	5.5	4.5
CC(C)NC(N)=O + chlorine (ClCl) = CC(CCl)NC(N)=O + hydrogen chloride (Cl)	-29.2	-28.6
CC(C)NC(N)=O + water (O) = CC(C)NC(=O)O + ammonia (N)	-1.3	-1.5
Cc1cccc(Cl)c1 + chlorine (ClCl) = ClCc1cccc(Cl)c1 + hydrogen chloride (Cl)	-26.6	-25.7
Cc1cccc(Cl)c1 + nitric acid (O[N+](=O)[O-]) = Cc1cc(Cl)cc([N+](=O)[O-])c1 + water (O)	-29.4	-28.0
Cc1cccc(Cl)c1 + nitric acid (O[N+](=O)[O-]) = Cc1ccc([N+](=O)[O-])c(Cl)c1 + water (O)	-23.7	-22.4
Cc1cccc(Cl)c1 + chlorine (ClCl) = Cc1cccc(Cl)c1Cl + hydrogen chloride (Cl)	-27.9	-26.6
CCC(C)(C)O = C=C(C)CC + water (O)	12.5	1.1
CCC(C)(C)O + chlorine (ClCl) = CC(Cl)C(C)(C)O + hydrogen chloride (Cl)	-32.4	-31.4
CCC(C)(C)O = CC=C(C)C + water (O)	11.3	-0.7
CCC(C)(C)O + methane (C) = ethane (CC) + tert-butanol (CC(C)(C)O)	1.9	1.1
OCNc1cccnc1 + chlorine (ClCl) = OCNc1ccc(Cl)nc1 + hydrogen chloride (Cl)	-30.8	-30.2
OCNc1cccnc1 = O=CNc1cccnc1 + hydrogen ([H][H])	3.8	-4.5
OCNc1cccnc1 + chlorine (ClCl) = OC(Cl)Nc1cccnc1 + hydrogen chloride (Cl)	-32.9	-32.2
OCNc1cccnc1 + nitric acid (O[N+](=O)[O-]) = O=[N+]([O-])c1ncccc1NCO + water (O)	-31.4	-29.8